# Conformers of O[C@@H]1C[C@@H](C(F)(F)F)[C@@H]1C#C[C@@]1(CC[C@H]2CO2)OCC[C@]1(Cl)Br, calculated (isolated molecules, atoms numbered as in the SMILES, hydrogens last, ±0.1 kcal/mol)

| conformer | shape | ΔE (kcal/mol) |
| --- | --- | --- |
| 1 | H24-O1-C2-C3 35°; C3-C4-C5-F6 51°; C11-C12-C13-C14 -62°; C12-C13-C14-C15 150°; C13-C14-C15-C16 -145°; hydrogen bond O1-H···O17 1.96 Å | 0.00 |
| 2 | H24-O1-C2-C3 158°; C3-C4-C5-F6 170°; C11-C12-C13-C14 81°; C12-C13-C14-C15 -56°; C13-C14-C15-C16 -138°; hydrogen bond O1-H···O17 1.85 Å | 1.00 |
| 3 | H24-O1-C2-C3 56°; C3-C4-C5-F6 -68°; C11-C12-C13-C14 79°; C12-C13-C14-C15 -55°; C13-C14-C15-C16 -137°; hydrogen bond O1-H···O17 1.93 Å | 1.48 |
| 4 | H24-O1-C2-C3 58°; C3-C4-C5-F6 170°; C11-C12-C13-C14 -64°; C12-C13-C14-C15 171°; C13-C14-C15-C16 -143° | 2.47 |
| 5 | H24-O1-C2-C3 63°; C3-C4-C5-F6 -70°; C11-C12-C13-C14 64°; C12-C13-C14-C15 174°; C13-C14-C15-C16 -140° | 3.99 |